Reaction energies (computed, gas phase, 298.15 K, ±0.03 eV):

reaction	type	reaction enthalpy (eV)
O=P(O)(O)OC(S)CO + chlorine, ClCl ⇌ O=P(O)(O)OC(S)(Cl)CO + hydrogen chloride, Cl	chlorination of a saturated carbon	-1.164
O=P(O)(O)OC(S)CO + methane, C ⇌ CC(S)OP(=O)(O)O + methanol, CO	exchange of groups with methane	0.350
O=P(O)(O)OC(S)CO + water, O ⇌ phosphoric acid, O=P(O)(O)O + OCC(O)S	hydrolysis of the phosphate	0.124
O=P(O)(O)OC(S)CO ⇌ O=CC(S)OP(=O)(O)O + hydrogen, [H][H]	loss of hydrogen from the alcohol	0.927
O=P(O)(O)OCC(O)C(F)(F)F + water, O ⇌ phosphoric acid, O=P(O)(O)O + OCC(O)C(F)(F)F	hydrolysis of the phosphate	0.157
O=P(O)(O)OCC(O)C(F)(F)F + chlorine, ClCl ⇌ O=P(O)(O)OCC(O)(Cl)C(F)(F)F + hydrogen chloride, Cl	chlorination of a saturated carbon	-1.204
O=P(O)(O)OCC(O)C(F)(F)F + methane, C ⇌ CC(O)C(F)(F)F + methyl phosphate, COP(=O)(O)O	exchange of groups with methane	0.236
O=P(O)(O)OCC(O)C(F)(F)F + chlorine, ClCl ⇌ O=P(O)(O)OC(Cl)C(O)C(F)(F)F + hydrogen chloride, Cl	chlorination of a saturated carbon	-1.108
O=P(O)(O)OCC(O)C1CO1 ⇌ O=P(O)(O)OC=CC1CO1 + water, O	loss of water	0.528
O=P(O)(O)OCC(O)C1CO1 + methane, C ⇌ methyloxirane, CC1CO1 + O=P(O)(O)OCCO	exchange of groups with methane	0.267
O=P(O)(O)OCC(O)C1CO1 + chlorine, ClCl ⇌ O=P(O)(O)OCC(O)C1(Cl)CO1 + hydrogen chloride, Cl	chlorination of a saturated carbon	-1.234
O=P(O)(O)OCC(O)C1CO1 + water, O ⇌ O=P(O)(O)OCC(O)C(O)CO	opening of the epoxide with water	-1.041
O=P(O)(O)OCC(O)OC(F)(F)F + methane, C ⇌ CC(O)OC(F)(F)F + methyl phosphate, COP(=O)(O)O	exchange of groups with methane	0.237
O=P(O)(O)OCC(O)OC(F)(F)F + methane, C ⇌ CCOP(=O)(O)O + OCOC(F)(F)F	exchange of groups with methane	0.368
O=P(O)(O)OCC(O)OC(F)(F)F + chlorine, ClCl ⇌ O=P(O)(O)OCC(O)(Cl)OC(F)(F)F + hydrogen chloride, Cl	chlorination of a saturated carbon	-1.050
O=P(O)(O)OCC(O)OC(F)(F)F ⇌ O=P(O)(O)OC=COC(F)(F)F + water, O	loss of water	0.968
O=P(O)(O)OCC(O)[SiH3] ⇌ O=C([SiH3])COP(=O)(O)O + hydrogen, [H][H]	loss of hydrogen from the alcohol	0.895
O=P(O)(O)OCC(O)[SiH3] + methane, C ⇌ CCOP(=O)(O)O + OC[SiH3]	exchange of groups with methane	0.383
O=P(O)(O)OCC(O)[SiH3] + chlorine, ClCl ⇌ O=P(O)(O)OCC(O)([SiH3])Cl + hydrogen chloride, Cl	chlorination of a saturated carbon	-1.340
O=P(O)(O)OCC(O)[SiH3] ⇌ O=P(O)(O)OC=C[SiH3] + water, O	loss of water	0.301
O=P(O)(O)OCC(O)c1ccc(C(F)(F)F)cc1 + methane, C ⇌ Cc1ccc(C(O)COP(=O)(O)O)cc1 + fluoroform, FC(F)F	exchange of groups with methane	0.231
O=P(O)(O)OCC(O)c1ccc(C(F)(F)F)cc1 + chlorine, ClCl ⇌ O=P(O)(O)OCC(O)c1ccc(C(F)(F)F)cc1Cl + hydrogen chloride, Cl	chlorination of the aromatic ring	-1.232
O=P(O)(O)OCC(O)c1ccc(C(F)(F)F)cc1 + chlorine, ClCl ⇌ O=P(O)(O)OCC(O)(Cl)c1ccc(C(F)(F)F)cc1 + hydrogen chloride, Cl	chlorination of a saturated carbon	-1.399
O=P(O)(O)OCC(O)c1ccc(C(F)(F)F)cc1 ⇌ O=P(O)(O)OC=Cc1ccc(C(F)(F)F)cc1 + water, O	loss of water	0.488
O=P(O)(O)OCC(O)c1ccco1 + chlorine, ClCl ⇌ O=P(O)(O)OCC(O)c1ccc(Cl)o1 + hydrogen chloride, Cl	chlorination of the aromatic ring	-1.104
O=P(O)(O)OCC(O)c1ccco1 + nitric acid, O[N+](=O)[O-] ⇌ O=[N+]([O-])c1ccc(C(O)COP(=O)(O)O)o1 + water, O	nitration of the aromatic ring with nitric acid	-1.243
O=P(O)(O)OCC(O)c1ccco1 ⇌ O=C(COP(=O)(O)O)c1ccco1 + hydrogen, [H][H]	loss of hydrogen from the alcohol	0.652
O=P(O)(O)OCC(O)c1ccco1 + methane, C ⇌ CC(O)c1ccco1 + methyl phosphate, COP(=O)(O)O	exchange of groups with methane	0.372
C#CCc1ccnc(O)c1 + hydrogen, [H][H] ⇌ C=CCc1ccnc(O)c1	hydrogenation of the C#C bond to C=C	-1.811
C#CCc1ccnc(O)c1 + methane, C ⇌ propyne, C#CC + Cc1ccnc(O)c1	exchange of groups with methane	-0.008
C#CCc1ccnc(O)c1 + nitric acid, O[N+](=O)[O-] ⇌ C#CCc1cc(O)nc([N+](=O)[O-])c1 + water, O	nitration of the aromatic ring with nitric acid	-1.229
C#CCc1ccnc(O)c1 + methane, C ⇌ acetylene, C#C + CCc1ccnc(O)c1	exchange of groups with methane	0.217
C#Cc1ccnc(O)c1 + nitric acid, O[N+](=O)[O-] ⇌ C#Cc1ccnc(O)c1[N+](=O)[O-] + water, O	nitration of the aromatic ring with nitric acid	-0.951
C#Cc1ccnc(O)c1 + methane, C ⇌ acetylene, C#C + Cc1ccnc(O)c1	exchange of groups with methane	0.273
C#Cc1ccnc(O)c1 + hydrogen, [H][H] ⇌ C=Cc1ccnc(O)c1	hydrogenation of the C#C bond to C=C	-1.820
C#Cc1ccnc(O)c1 + nitric acid, O[N+](=O)[O-] ⇌ C#Cc1cc(O)nc([N+](=O)[O-])c1 + water, O	nitration of the aromatic ring with nitric acid	-1.197
C=C(C)c1ccnc(O)c1 + nitric acid, O[N+](=O)[O-] ⇌ C=C(C)c1ccnc(O)c1[N+](=O)[O-] + water, O	nitration of the aromatic ring with nitric acid	-0.973
C=C(C)c1ccnc(O)c1 + chlorine, ClCl ⇌ C=C(C)c1cc(O)ncc1Cl + hydrogen chloride, Cl	chlorination of the aromatic ring	-1.142
C=C(C)c1ccnc(O)c1 + water, O ⇌ CC(C)(O)c1ccnc(O)c1	addition of water to the C=C bond	-0.463
C=C(C)c1ccnc(O)c1 + hydrogen bromide, Br ⇌ CC(C)(Br)c1ccnc(O)c1	addition of hydrogen bromide to the C=C bond	-0.678
CC(=O)Cc1ccnc(O)c1 + methane, C ⇌ acetone, CC(C)=O + Cc1ccnc(O)c1	exchange of groups with methane	0.063
CC(=O)Cc1ccnc(O)c1 + chlorine, ClCl ⇌ CC(=O)C(Cl)c1ccnc(O)c1 + hydrogen chloride, Cl	chlorination of a saturated carbon	-1.139
CC(=O)Cc1ccnc(O)c1 + methylamine, CN ⇌ CN=C(C)Cc1ccnc(O)c1 + water, O	imine formation with methylamine	-0.048
CC(=O)Cc1ccnc(O)c1 + water, O ⇌ CC(O)(O)Cc1ccnc(O)c1	hydration of the carbonyl group	-0.302
CC(=O)Nc1ccnc(O)c1 + water, O ⇌ acetic acid, CC(=O)O + Nc1ccnc(O)c1	hydrolysis of the C(=O)-N bond	-0.012
CC(=O)Nc1ccnc(O)c1 + methane, C ⇌ ethane, CC + O=CNc1ccnc(O)c1	exchange of groups with methane	0.388
CC(=O)Nc1ccnc(O)c1 + nitric acid, O[N+](=O)[O-] ⇌ CC(=O)Nc1ccnc(O)c1[N+](=O)[O-] + water, O	nitration of the aromatic ring with nitric acid	-1.151
CC(=O)Nc1ccnc(O)c1 + chlorine, ClCl ⇌ CC(=O)Nc1cc(O)nc(Cl)c1 + hydrogen chloride, Cl	chlorination of the aromatic ring	-1.315